**Computed heats of reaction (isolated molecules, 298.15 K, ±2 kJ/mol)**

reaction	type	ΔH (kJ/mol)	ΔG (kJ/mol)
CCCC(Br)N(C)C + hydrogen chloride (Cl) ⇌ CCCC(Cl)N(C)C + hydrogen bromide (Br)	exchange of bromine for chlorine	13.2	13.7
CCCC(C)Br + hydrogen chloride (Cl) ⇌ CCCC(C)Cl + hydrogen bromide (Br)	exchange of bromine for chlorine	7.6	7.5
CCCC([SiH3])Br + chlorine (ClCl) ⇌ CCC(Cl)C([SiH3])Br + hydrogen chloride (Cl)	chlorination of a saturated carbon	-126.9	-123.3